Deprotonation enthalpies (computed, isolated molecules, 298.15 K, ±0.02 eV)

CSN1CCN(CO)CC1

ion formed: atom; deprotonation enthalpy (eV)
CSN1CCN(C[O-])CC1: O; 15.911

CSN1CCN(NC(C)=O)CC1

CSN1CCN([N-]C(C)=O)CC1: N; 15.177
[CH2-]C(=O)NN1CCN(SC)CC1: C; 16.044

CSN1CCN(OC(C)=O)CC1

[CH2-]C(=O)ON1CCN(SC)CC1: C; 15.972